**Computed deprotonation enthalpies (gas phase, 298.15 K, from a machine-learned potential, ±0.02 eV)**

NC(F)C(=O)OCO

ion formed: atom; deprotonation enthalpy (eV)
- N[C-](F)C(=O)OCO: C; 15.870

SC1C=C1Br

- [S-]C1C=C1Br: S; 14.927

NC(=O)C1CCOC1=O

- NC(=O)[C-]1CCOC1=O: C; 14.847
- [NH-]C(=O)C1CCOC1=O: N; 15.299

Cc1coc(N)n1

- Cc1coc([NH-])n1: N; 15.530

Nc1nccc(C=O)n1

- [NH-]c1nccc(C=O)n1: N; 15.314

c1nc2c(s1)CCNC2

- c1nc2c(s1)CC[N-]C2: N; 16.591

CCC1CC(=O)NC1=O

- CCC1CC(=O)[N-]C1=O: N; 14.864
- CCC1[CH-]C(=O)NC1=O: C; 15.564
- CC[C-]1CC(=O)NC1=O: C; 15.583